## Conformers of C=Cc1cc(CO)on1, computed (gas phase, atoms numbered as in the SMILES, hydrogens last, ±0.1 kcal/mol)

conformer,shape,ΔE (kcal/mol)
1,C1-C2-C3-C4 0°; C4-C5-C6-O7 1°; C5-C6-O7-H16 -178°,0.00
2,C1-C2-C3-C4 1°; C4-C5-C6-O7 -60°; C5-C6-O7-H16 -60°,0.14
3,C1-C2-C3-C4 -180°; C4-C5-C6-O7 1°; C5-C6-O7-H16 -180°,1.65
4,C1-C2-C3-C4 -180°; C4-C5-C6-O7 59°; C5-C6-O7-H16 60°,1.68

16
C=Cc1cc(CO)on1 conformer 1, 0.00 kcal/mol
C 1.9768 -2.3290 -0.8046
C 2.1237 -1.0080 -0.9245
C 1.1179 -0.0407 -0.5066
C -0.1652 -0.2546 0.0809
C -0.6427 0.9964 0.2521
C -1.9129 1.5309 0.8085
O -2.6862 0.4233 1.2249
O 0.2447 1.9079 -0.1813
N 1.3679 1.2387 -0.6656
H 1.0819 -2.7635 -0.3814
H 2.7534 -3.0054 -1.1275
H 3.0242 -0.5846 -1.3484
H -0.6555 -1.1753 0.3335
H -2.4238 2.1133 0.0371
H -1.6832 2.2001 1.6420
H -3.5209 0.7506 1.5611

16
C=Cc1cc(CO)on1 conformer 2, 0.14 kcal/mol
C 2.6778 0.6010 1.5394
C 2.1331 1.1658 0.4598
C 0.8299 0.7964 -0.0764
C -0.1069 -0.1705 0.3889
C -1.1294 -0.0834 -0.4938
C -2.4216 -0.8136 -0.6512
O -2.2410 -2.2031 -0.8612
O -0.8533 0.8514 -1.4260
N 0.3880 1.4085 -1.1534
H 3.6492 0.9079 1.8954
H 2.1705 -0.1791 2.0896
H 2.6535 1.9443 -0.0815
H -0.0323 -0.8257 1.2368
H -2.9828 -0.3492 -1.4641
H -3.0087 -0.7291 0.2598
H -1.7259 -2.3216 -1.6621

16
C=Cc1cc(CO)on1 conformer 3, 1.65 kcal/mol
C -1.5689 -2.5929 1.7350
C -1.4340 -1.2976 1.4438
C -0.4517 -0.7608 0.5012
C -0.2618 0.6086 0.1553
C 0.7484 0.5717 -0.7411
C 1.4592 1.6242 -1.5125
O 0.8889 2.8640 -1.1438
O 1.1534 -0.6923 -0.9396
N 0.3840 -1.5410 -0.1449
H -0.9363 -3.3368 1.2734
H -2.3163 -2.9230 2.4403
H -2.0750 -0.5639 1.9143
H -0.7880 1.4734 0.5127
H 1.3404 1.4269 -2.5813
H 2.5261 1.5833 -1.2773
H 1.3317 3.5562 -1.6355

16
C=Cc1cc(CO)on1 conformer 4, 1.68 kcal/mol
C 2.6564 0.9103 -1.9659
C 1.8482 -0.0437 -1.4996
C 0.6859 0.2077 -0.6471
C -0.2123 -0.7587 -0.1158
C -1.1004 -0.0257 0.5979
C -2.2805 -0.3665 1.4454
O -1.9449 -1.2153 2.5289
O -0.7780 1.2797 0.5175
N 0.3510 1.4240 -0.2749
H 2.4845 1.9503 -1.7297
H 3.5019 0.6609 -2.5886
H 2.0326 -1.0818 -1.7424
H -0.1930 -1.8253 -0.2441
H -3.0135 -0.9154 0.8596
H -2.7406 0.5633 1.7847
H -1.2974 -0.7637 3.0741